Distorted molecules: calculated forces (meV/Å, ±9) and positions (Å); atoms in the order of the SMILES, hydrogens last

**COCC/N=C(\COC)OC**

Energy above the relaxed shape: 142 meV

atom	Fx (meV/Å)	Fy (meV/Å)	Fz (meV/Å)	x (Å)	y (Å)	z (Å)
C1	-2687	1890	-625	0.045	-2.597	2.524
O2	-13	98	-101	0.283	-1.803	1.386
C3	-33	-11	12	1.398	-0.955	1.568
C4	29	-13	-17	1.524	-0.058	0.357
N5	-13	4	-1	0.438	0.906	0.336
C6	34	-7	20	-0.549	0.694	-0.427
C7	-36	14	-28	-0.748	-0.429	-1.426
O8	-6	-2	4	0.179	-0.377	-2.490
C9	-1	8	23	0.017	0.784	-3.277
O10	-22	15	-13	-1.607	1.533	-0.437
C11	-4	-6	17	-1.530	2.625	0.475
H12	-59	43	3	-0.811	-3.230	2.307
H13	2830	-2050	730	0.841	-3.177	2.736
H14	-70	35	-11	-0.179	-1.976	3.397
H15	2	-8	-11	1.262	-0.345	2.469
H16	26	6	-2	2.308	-1.554	1.687
H17	-2	11	15	1.581	-0.671	-0.545
H18	-17	-8	-3	2.461	0.495	0.443
H19	21	-5	4	-1.772	-0.371	-1.803
H20	9	-9	12	-0.599	-1.382	-0.924
H21	0	2	-4	0.717	0.707	-4.103
H22	8	0	-3	-1.003	0.853	-3.667
H23	-3	-12	-12	0.234	1.690	-2.703
H24	-2	-5	-9	-2.448	3.187	0.337
H25	4	3	-4	-1.450	2.261	1.498
H26	5	7	2	-0.661	3.242	0.258

**CC(=O)/C=C/C=C/C=C\[S@](C)=O**

Energy above the relaxed shape: 617 meV

atom	Fx (meV/Å)	Fy (meV/Å)	Fz (meV/Å)	x (Å)	y (Å)	z (Å)
C1	1427	-1485	2483	4.037	0.266	1.841
C2	-242	231	-621	3.456	1.618	1.994
O3	-312	44	-18	4.041	2.498	2.598
C4	319	1554	1188	2.145	1.862	1.338
C5	741	-3010	-920	1.389	0.970	0.716
C6	-14	11	-57	0.102	1.202	0.124
C7	-1234	4288	513	-0.580	0.242	-0.555
C8	-517	-2137	-657	-1.852	0.652	-1.141
C9	-141	548	405	-2.680	-0.185	-1.839
S10	-1613	1085	-1273	-2.377	-1.893	-2.292
C11	3093	-1297	2518	-3.914	-2.543	-1.514
O12	730	-592	947	-1.208	-2.418	-1.607
H13	-1413	192	-790	5.046	0.220	2.379
H14	37	-89	-1114	4.179	-0.050	0.841
H15	370	668	-381	3.394	-0.509	2.330
H16	83	-137	-131	1.764	2.871	1.505
H17	-811	1793	343	1.816	-0.097	0.559
H18	-3	-319	-43	-0.304	2.214	0.219
H19	938	-2802	-388	-0.203	-0.687	-0.673
H20	85	316	46	-2.204	1.654	-0.975
H21	713	-194	162	-3.658	0.170	-2.219
H22	-1684	990	-945	-4.794	-2.116	-1.835
H23	-394	-140	-1095	-3.745	-2.362	-0.410
H24	-160	482	-174	-3.873	-3.634	-1.659

**C#CC/C=C\[C@H]1C[C@@H]1OC(F)(F)F**

Energy above the relaxed shape: 7199 meV

atom	Fx (meV/Å)	Fy (meV/Å)	Fz (meV/Å)	x (Å)	y (Å)	z (Å)
C1	3658	-3114	-13735	0.161	0.773	4.761
C2	-691	2390	9473	0.364	0.442	3.452
C3	-2919	-1846	-2850	1.003	0.212	2.169
C4	5647	5015	6132	0.588	1.267	1.173
C5	-4925	-3793	-4815	0.037	1.384	0.056
C6	1111	5201	4886	-0.750	0.109	-0.560
C7	14269	13159	-1120	-2.057	0.291	-1.264
C8	624	5309	-9042	-0.592	-0.190	-1.838
O9	-5467	1371	-1994	-0.288	-1.366	-2.437
C10	818	-1360	3123	0.850	-1.890	-2.558
F11	-700	-1126	1187	1.768	-1.230	-3.288
F12	2955	113	-559	1.156	-2.063	-1.203
F13	1465	-745	-1574	0.597	-3.110	-2.961
H14	-2333	797	4546	-0.273	0.927	5.612
H15	1378	-576	1466	0.344	-0.547	1.614
H16	-669	366	240	2.068	-0.082	2.132
H17	-910	-1547	-729	1.047	2.285	1.553
H18	423	455	99	-0.210	2.270	-0.499
H19	52	-3235	3016	-0.684	-0.745	-0.061
H20	-539	-887	154	-2.207	1.321	-1.612
H21	-12453	-13350	-140	-2.603	-0.342	-1.294
H22	-794	-2593	2238	-0.214	0.752	-2.603

**C/[N+]([O-])=C\C=O**

Energy above the relaxed shape: 193 meV

atom	Fx (meV/Å)	Fy (meV/Å)	Fz (meV/Å)	x (Å)	y (Å)	z (Å)
C1	210	2086	-736	-0.977	-0.633	0.822
N2	-188	494	-2626	0.383	-0.039	0.867
O3	355	-107	1127	0.975	-0.015	1.942
C4	871	-112	1161	0.940	0.462	-0.259
C5	-2461	-625	-450	0.367	0.498	-1.567
O6	2208	702	277	-0.794	0.105	-1.856
H7	-74	-741	-275	-0.991	-1.415	0.103
H8	376	-523	166	-1.672	0.159	0.482
H9	-565	-859	1329	-1.131	-0.863	1.827
H10	-512	-126	-108	1.956	0.835	-0.093
H11	-221	-191	134	1.025	0.950	-2.332

**CP(C)CC(=O)OC(=O)CC(F)F**

Energy above the relaxed shape: 467 meV

atom	Fx (meV/Å)	Fy (meV/Å)	Fz (meV/Å)	x (Å)	y (Å)	z (Å)
C1	12	-12	11	-2.948	1.282	-1.052
P2	-9	12	12	-2.990	-0.402	-0.330
C3	1	6	11	-2.496	-0.014	1.393
C4	28	-20	14	-1.401	-1.109	-1.018
C5	-62	160	-221	-0.199	-0.302	-0.687
O6	-4	-53	43	0.194	0.671	-1.272
O7	675	236	713	0.387	-0.756	0.471
C8	225	782	5685	1.583	-0.202	0.906
O9	-817	-1163	-6704	1.737	0.017	2.189
C10	-37	67	384	2.657	0.014	-0.128
C11	73	-42	83	4.015	-0.236	0.476
F12	-4	31	-30	4.150	-1.559	0.755
F13	-7	1	-31	4.967	0.079	-0.438
H14	0	1	-3	-3.757	1.855	-0.600
H15	2	1	-10	-3.131	1.228	-2.123
H16	-10	3	1	-2.003	1.796	-0.878
H17	-11	-11	1	-1.657	0.680	1.459
H18	2	6	-1	-2.237	-0.930	1.922
H19	14	1	-5	-3.359	0.430	1.890
H20	12	6	4	-1.520	-1.133	-2.100
H21	0	-8	4	-1.302	-2.122	-0.637
H22	-6	20	9	2.597	1.044	-0.475
H23	-52	-31	29	2.523	-0.634	-0.990
H24	-23	8	1	4.205	0.323	1.387

**CCC(=O)CCC(=O)c1ccc(Cl)cc1**

Energy above the relaxed shape: 2174 meV

atom	Fx (meV/Å)	Fy (meV/Å)	Fz (meV/Å)	x (Å)	y (Å)	z (Å)
C1	380	-1581	1764	-1.930	-0.124	4.163
C2	4460	2042	-433	-2.502	-0.143	2.763
C3	-3300	-509	-1066	-1.439	-0.816	1.817
O4	48	553	519	-0.402	-1.347	2.114
C5	3555	1770	-780	-2.007	-0.950	0.373
C6	-4967	3949	-1097	-0.721	-1.012	-0.600
C7	-859	-4385	-18	-0.030	0.395	-0.612
O8	-861	2111	1316	-0.419	1.262	0.092
C9	1440	1065	-1735	1.129	0.491	-1.438
C10	1680	3021	-576	1.778	1.694	-1.475
C11	-4117	-6734	514	2.886	1.930	-2.348
C12	-187	530	1177	3.335	0.870	-3.156
Cl13	746	265	-573	4.686	1.081	-4.153
C14	-652	-363	-1518	2.763	-0.382	-3.070
C15	-1896	-5202	1267	1.608	-0.458	-2.327
H16	-1597	-444	-640	-0.883	0.317	4.297
H17	336	-15	104	-2.635	0.395	4.821
H18	-155	1736	-625	-1.839	-1.209	4.568
H19	-133	-836	150	-2.497	0.923	2.394
H20	-1215	-1014	-118	-3.488	-0.470	2.638
H21	207	-316	493	-2.630	-0.103	0.043
H22	-883	-1455	70	-2.539	-1.843	0.270
H23	446	232	456	-1.140	-1.209	-1.616
H24	2698	-2950	1187	-0.129	-1.779	-0.384
H25	315	-1061	-360	1.421	2.568	-0.878
H26	3268	5915	71	3.422	2.714	-2.356
H27	-226	747	985	3.070	-1.194	-3.774
H28	1468	2930	-536	1.062	-1.557	-2.246

**COS(=O)(=O)OCc1ccc(F)cc1**

Energy above the relaxed shape: 1352 meV

atom	Fx (meV/Å)	Fy (meV/Å)	Fz (meV/Å)	x (Å)	y (Å)	z (Å)
C1	682	-531	-2130	-2.091	0.152	1.212
O2	512	-389	29	-1.558	-1.162	0.806
S3	-4006	8302	5570	-0.638	-1.907	1.868
O4	1342	-1503	-2421	-1.262	-1.597	3.167
O5	1154	-6229	-2547	-0.375	-3.140	1.421
O6	1093	1162	-869	0.633	-1.036	1.929
C7	-2710	-555	1241	1.531	-0.975	0.692
C8	-864	-226	-2148	1.108	-0.030	-0.331
C9	-174	-2905	497	1.386	1.346	-0.199
C10	271	4266	57	0.964	2.171	-1.170
C11	-445	287	-696	0.258	1.709	-2.253
F12	10	-580	77	-0.162	2.654	-3.127
C13	1233	515	1040	-0.067	0.369	-2.455
C14	700	3958	1854	0.426	-0.541	-1.511
H15	-66	438	582	-2.620	-0.004	2.126
H16	-673	-409	605	-1.251	0.877	1.173
H17	188	42	702	-2.758	0.370	0.356
H18	342	-1630	-1310	1.502	-1.985	0.448
H19	2555	777	1192	2.427	-0.758	1.116
H20	351	398	417	1.878	1.673	0.686
H21	-559	-2341	-847	1.161	3.316	-0.999
H22	-508	-297	-700	-0.624	0.080	-3.303
H23	-429	-2547	-197	0.108	-1.510	-1.515

**CC#CC/N=C/c1ccc([N+](=O)[O-])cc1**

Energy above the relaxed shape: 2158 meV

atom	Fx (meV/Å)	Fy (meV/Å)	Fz (meV/Å)	x (Å)	y (Å)	z (Å)
C1	3510	1098	-4964	3.512	1.519	-3.864
C2	2115	-1138	-3732	2.782	1.844	-2.791
C3	-6294	2458	11202	2.322	2.119	-1.797
C4	4021	383	-2249	1.530	2.399	-0.414
N5	-516	-1234	743	0.436	1.552	-0.221
C6	-2061	-948	-1265	0.494	0.796	0.808
C7	3245	1775	760	-0.645	-0.221	1.044
C8	-3734	-1289	-214	-0.447	-1.020	2.172
C9	1404	2483	-3334	-1.486	-1.938	2.539
C10	1404	-2647	4481	-2.569	-1.974	1.606
N11	-125	2335	-3132	-3.582	-3.006	1.994
O12	-1284	-176	-884	-4.519	-3.091	1.235
O13	819	-1834	3107	-3.432	-3.663	2.951
C14	2648	2631	-385	-2.698	-1.263	0.494
C15	-1088	-2876	2390	-1.697	-0.299	0.183
H16	647	-768	670	4.260	0.775	-3.759
H17	-932	-1160	644	4.084	2.420	-4.304
H18	-809	-375	-1239	2.900	1.164	-4.643
H19	-95	466	329	1.192	3.412	-0.543
H20	-1196	243	-817	2.350	2.325	0.387
H21	239	36	278	1.337	0.781	1.487
H22	1466	129	834	0.351	-0.860	2.817
H23	-459	-863	1118	-1.295	-2.614	3.310
H24	-2609	-377	-1985	-3.543	-1.361	-0.041
H25	-316	1653	-2356	-1.688	0.282	-0.646